Calculated heats of reaction (gas phase, 298.15 K, ±0.03 eV)

reaction	type	reaction enthalpy (eV)	Gibbs energy of reaction (eV)
C=CC(CC(C=C)B(O)O)OC(C)=O + Cl = C=CC(CC(CCCl)OC(C)=O)B(O)O	addition of hydrogen chloride to the C=C bond	-0.572	-0.136
C=CC(CC(C=C)B(O)O)OC(C)=O + O = C=CC(CC(B(O)O)C(C)O)OC(C)=O	addition of water to the C=C bond	-0.515	-0.020
C=CC(CC(C=C)C(=C)C)NC(C)=O + [H][H] = C=CC(CC(C=C)C(C)C)NC(C)=O	hydrogenation of the C=C bond	-1.173	-0.806
C=CC(CC(C=C)C(=C)C)NC(C)=O + C=CC=C = C=CC(CC(C(=C)C)C1CC=CCC1)NC(C)=O	Diels-Alder reaction with 1,3-butadiene	-1.666	-1.029
C=CC(CC(C=C)C(=O)OC)NC(C)=O + Cl = C=CC(CC(NC(C)=O)C(C)Cl)C(=O)OC	addition of hydrogen chloride to the C=C bond	-0.864	-0.383
C=CC(CC(C=C)C(=O)OC)NC(C)=O + C = C=CC + C=CC(CCNC(C)=O)C(=O)OC	exchange of groups with methane	0.191	0.104
C=CC(CC(C=C)C(=O)OC)OC + C = C=C + C=CC(CC(C)OC)C(=O)OC	exchange of groups with methane	0.209	0.168
C=CC(CC(C=C)C(=O)OC)OC + [H][H] = C=CC(CC(CC)OC)C(=O)OC	hydrogenation of the C=C bond	-1.270	-0.886
C=CC(CC(C=C)C(F)(F)F)SC + ClCl = C=CC(CC(Cl)(C=C)C(F)(F)F)SC + Cl	chlorination of a saturated carbon	-1.011	-0.950
C=CC(CC(C=C)C(F)(F)F)SC + Br = C=CC(CC(C(C)Br)C(F)(F)F)SC	addition of hydrogen bromide to the C=C bond	-0.584	-0.080
C=CC(CC(C=C)C(F)F)c1ccccc1 + ClCl = C=CC(CC(Cl)(C=C)C(F)F)c1ccccc1 + Cl	chlorination of a saturated carbon	-1.125	-1.068
C=CC(CC(C=C)C(F)F)c1ccccc1 + ClCl = C=CC(CC(C=C)C(F)F)c1ccc(Cl)cc1 + Cl	chlorination of the aromatic ring	-1.249	-1.222